## Calculated conformers (isolated molecules, atoms numbered as in the SMILES, hydrogens last, ±0.1 kcal/mol)

### FC(F)(F)c1cc(Nc2ccnc3nncnc23)[nH]n1

{"conformer": "1", "shape": "F1-C2-C5-C6 -24°; C6-C7-N8-C9 41°; C7-N8-C9-C10 14°", "delta_e_kcal_per_mol": 0.00}
{"conformer": "2", "shape": "F1-C2-C5-C6 27°; C6-C7-N8-C9 83°; C7-N8-C9-C10 11°", "delta_e_kcal_per_mol": 0.03}
{"conformer": "3", "shape": "F1-C2-C5-C6 10°; C6-C7-N8-C9 -125°; C7-N8-C9-C10 134°; hydrogen bond N19-H···N17 1.99 Å", "delta_e_kcal_per_mol": 4.64}
{"conformer": "4", "shape": "F1-C2-C5-C6 153°; C6-C7-N8-C9 -125°; C7-N8-C9-C10 134°; hydrogen bond N19-H···N17 1.98 Å", "delta_e_kcal_per_mol": 4.65}
{"conformer": "5", "shape": "F1-C2-C5-C6 -91°; C6-C7-N8-C9 -60°; C7-N8-C9-C10 143°", "delta_e_kcal_per_mol": 5.10}

### FC(F)(F)c1cc2c(c(C[C@@H]3CS3)c1)CCC2

{"conformer": "1", "shape": "F1-C2-C5-C6 82°; C8-C9-C10-C11 -97°; C9-C10-C11-C12 158°", "delta_e_kcal_per_mol": 0.00}
{"conformer": "2", "shape": "F1-C2-C5-C6 -3°; C8-C9-C10-C11 -83°; C9-C10-C11-C12 -86°", "delta_e_kcal_per_mol": 0.05}
{"conformer": "3", "shape": "F1-C2-C5-C6 27°; C8-C9-C10-C11 -85°; C9-C10-C11-C12 -86°", "delta_e_kcal_per_mol": 0.05}
{"conformer": "4", "shape": "F1-C2-C5-C6 90°; C8-C9-C10-C11 89°; C9-C10-C11-C12 155°", "delta_e_kcal_per_mol": 0.14}
{"conformer": "5", "shape": "F1-C2-C5-C6 28°; C8-C9-C10-C11 92°; C9-C10-C11-C12 -90°", "delta_e_kcal_per_mol": 0.29}

### FC(F)(F)c1cc2nnoc2cc1/N=C/c1nccs1

{"conformer": "1", "shape": "F1-C2-C5-C6 -4°; C12-C13-N14-C15 49°; N14-C15-C16-N17 179°", "delta_e_kcal_per_mol": 0.00}
{"conformer": "2", "shape": "F1-C2-C5-C6 115°; C12-C13-N14-C15 54°; N14-C15-C16-N17 5°", "delta_e_kcal_per_mol": 5.11}

### FC(F)(F)c1cc2nnoc2cc1/N=C\c1nccs1

{"conformer": "1", "shape": "F1-C2-C5-C6 120°; C12-C13-N14-C15 87°; N14-C15-C16-N17 178°", "delta_e_kcal_per_mol": 0.00}
{"conformer": "2", "shape": "F1-C2-C5-C6 -1°; C12-C13-N14-C15 90°; N14-C15-C16-N17 2°", "delta_e_kcal_per_mol": 1.67}

### FC(F)(F)c1cc2sccc2c2c1CCCC2

{"conformer": "1", "shape": "F1-C2-C5-C6 127°", "delta_e_kcal_per_mol": 0.00}
{"conformer": "2", "shape": "F1-C2-C5-C6 2°", "delta_e_kcal_per_mol": 2.65}

### FC(F)(F)c1ccc(Br)c(CCCc2ccc[nH]2)c1

{"conformer": "1", "shape": "F1-C2-C5-C6 141°; C8-C10-C11-C12 79°; C10-C11-C12-C13 51°; C11-C12-C13-C14 56°; C12-C13-C14-C15 40°", "delta_e_kcal_per_mol": 0.00}
{"conformer": "2", "shape": "F1-C2-C5-C6 -8°; C8-C10-C11-C12 79°; C10-C11-C12-C13 63°; C11-C12-C13-C14 59°; C12-C13-C14-C15 -123°", "delta_e_kcal_per_mol": 0.57}
{"conformer": "3", "shape": "F1-C2-C5-C6 -35°; C8-C10-C11-C12 82°; C10-C11-C12-C13 -175°; C11-C12-C13-C14 61°; C12-C13-C14-C15 -112°", "delta_e_kcal_per_mol": 1.09}
{"conformer": "4", "shape": "F1-C2-C5-C6 142°; C8-C10-C11-C12 75°; C10-C11-C12-C13 48°; C11-C12-C13-C14 -83°; C12-C13-C14-C15 -51°", "delta_e_kcal_per_mol": 1.36}
{"conformer": "5", "shape": "F1-C2-C5-C6 -22°; C8-C10-C11-C12 82°; C10-C11-C12-C13 178°; C11-C12-C13-C14 -60°; C12-C13-C14-C15 111°", "delta_e_kcal_per_mol": 1.44}